## Tautomers, computed (isolated molecules, 298.15 K, ±4 kJ/mol)

| tautomer A | tautomer B | ΔH (A to B) (kJ/mol) | ΔG (A to B) (kJ/mol) | B at equilibrium (%) |
| --- | --- | --- | --- | --- |
| NC(=O)CNc1cccc(CO)c1 | NC(O)C=Nc1cccc(CO)c1 | 92 | 91 | <1 |
| NC(=O)CNc1cccc(CO)c1 | NC(O)=CNc1cccc(CO)c1 | 87 | 87 | <1 |
| NC(=O)CNc1cccc(CO)c1 | N=C(O)CNc1cccc(CO)c1 | 51 | 51 | <1 |
| N#Cc1ccc(-c2ccnc(O)c2)cc1 | N#Cc1ccc(-c2cc[nH]c(=O)c2)cc1 | 4 | 3 | 20 |
| CCc1c(C(=O)c2cc(C(C)(C)C)[nH]n2)ccc(C)c1C(Br)=CS | CCc1c(C(=O)C2C=C(C(C)(C)C)N=N2)ccc(C)c1C(Br)C=S | 158 | 160 | <1 |
| CCc1c(C(=O)c2cc(C(C)(C)C)[nH]n2)ccc(C)c1C(Br)=CS | CC=c1c(C(Br)=CS)c(C)ccc1=C(O)c1cc(C(C)(C)C)n[nH]1 | 127 | 125 | <1 |
| CCc1c(C(=O)c2cc(C(C)(C)C)[nH]n2)ccc(C)c1C(Br)=CS | CC=c1c(C(Br)=CS)c(C)ccc1=C(O)c1cc(C(C)(C)C)[nH]n1 | 130 | 129 | <1 |
| CCc1c(C(=O)c2cc(C(C)(C)C)[nH]n2)ccc(C)c1C(Br)=CS | CC=C1C(C(Br)=CS)=C(C)C=CC1C(=O)c1cc(C(C)(C)C)[nH]n1 | 115 | 109 | <1 |
| CC(c1ccccc1)C1(C(NN)C(=O)c2nnno2)CCC1 | CC(c1ccccc1)C1(C(=NN)C(O)=C2NN=NO2)CCC1 | 39 | 41 | <1 |
| CC(c1ccccc1)C1(C(NN)C(=O)c2nnno2)CCC1 | CC(c1ccccc1)C1(C(N=N)=C(O)C2N=NNO2)CCC1 | 121 | 126 | <1 |
| CC(c1ccccc1)C1(C(NN)C(=O)c2nnno2)CCC1 | CC(c1ccccc1)C1(C(N=N)C(O)=C2N=NNO2)CCC1 | 152 | 151 | <1 |
| CC(c1ccccc1)C1(C(NN)C(=O)c2nnno2)CCC1 | CC(c1ccccc1)C1(C(N=N)C(O)=C2NN=NO2)CCC1 | 90 | 89 | <1 |